Calculated bond lengths and angles (gas phase, atoms numbered as in the SMILES, hydrogens last)

**FCCSSCBr**

bond: length (Å)
F1-C2: 1.383
C2-C3: 1.506
C3-S4: 1.818
S4-S5: 2.029
S5-C6: 1.787
C6-Br7: 1.953
C2-H8: 1.090
C2-H9: 1.089
C3-H10: 1.091
C3-H11: 1.088
C6-H12: 1.086
C6-H13: 1.084

angle: value (degrees)
F1-C2-C3: 110.2
C2-C3-S4: 114.1
C3-S4-S5: 103.3
S4-S5-C6: 103.2
S5-C6-Br7: 115.1

**FCCSSCOC(F)(F)F**

bond: length (Å)
F1-C2: 1.387
C2-C3: 1.509
C3-S4: 1.813
S4-S5: 2.035
S5-C6: 1.787
C6-O7: 1.436
O7-C8: 1.343
C8-F9: 1.337
C8-F10: 1.337
C8-F11: 1.318
C2-H12: 1.089
C2-H13: 1.089
C3-H14: 1.087
C3-H15: 1.091
C6-H16: 1.090
C6-H17: 1.087

angle: value (degrees)
F1-C2-C3: 108.9
C2-C3-S4: 111.3
C3-S4-S5: 103.1
S4-S5-C6: 102.0
S5-C6-O7: 109.1
C6-O7-C8: 114.6
O7-C8-F9: 112.4
O7-C8-F10: 112.3
O7-C8-F11: 108.2
F9-C8-F10: 106.7
F9-C8-F11: 108.5
F10-C8-F11: 108.6

**FCCSSCc1ccccc1**

bond: length (Å)
F1-C2: 1.390
C2-C3: 1.508
C3-S4: 1.815
S4-S5: 2.032
S5-C6: 1.829
C6-C7: 1.495
C7:C8: 1.392
C8:C9: 1.393
C9:C10: 1.389
C10:C11: 1.393
C11:C12: 1.388
C12:C7: 1.397
C2-H13: 1.089
C2-H14: 1.089
C3-H15: 1.091
C3-H16: 1.088
C6-H17: 1.088
C6-H18: 1.091
C8-H19: 1.082
C9-H20: 1.081
C10-H21: 1.081
C11-H22: 1.081
C12-H23: 1.083

angle: value (degrees)
F1-C2-C3: 109.1
C2-C3-S4: 111.2
C3-S4-S5: 103.8
S4-S5-C6: 103.0
S5-C6-C7: 112.9
C6-C7-C8: 120.3
C6-C7-C12: 120.6
C8-C7-C12: 119.1
C7-C8-C9: 120.5
C8-C9-C10: 120.1
C9-C10-C11: 119.8
C10-C11-C12: 120.1
C11-C12-C7: 120.5

**FCSSC[SiH3]**

bond: length (Å)
F1-C2: 1.382
C2-S3: 1.789
S3-S4: 2.037
S4-C5: 1.806
C5-Si6: 1.882
C2-H7: 1.089
C2-H8: 1.087
C5-H9: 1.090
C5-H10: 1.090
Si6-H11: 1.474
Si6-H12: 1.474
Si6-H13: 1.475

angle: value (degrees)
F1-C2-S3: 112.2
C2-S3-S4: 101.9
S3-S4-C5: 103.5
S4-C5-Si6: 109.7